# Bond lengths and angles, calculated (gas phase, atoms numbered as in the SMILES, hydrogens last)

## NCc1cc(C2CC2)cc(CO)n1

bond,length (Å)
N1-C2,1.460
C2-C3,1.508
C3:C4,1.384
C4:C5,1.401
C5-C6,1.478
C6-C7,1.511
C7-C8,1.494
C5:C9,1.387
C9:C10,1.394
C10-C11,1.511
C11-O12,1.402
C10:N13,1.327
N13:C3,1.345
C8-C6,1.510
N1-H14,1.013
N1-H15,1.013
C2-H16,1.090
C2-H17,1.090
C4-H18,1.082
C6-H19,1.081
C7-H20,1.079
C7-H21,1.080
C8-H22,1.080
C8-H23,1.079
C9-H24,1.083
C11-H25,1.094
C11-H26,1.094
O12-H27,0.968

angle,value (degrees)
N1-C2-C3,114.4
C2-C3-C4,122.1
C2-C3-N13,115.7
C4-C3-N13,122.2
C3-C4-C5,119.9
C4-C5-C6,122.4
C4-C5-C9,117.1
C6-C5-C9,120.4
C5-C6-C7,119.9
C5-C6-C8,120.3
C7-C6-C8,59.3
C6-C7-C8,60.3
C7-C8-C6,60.4
C5-C9-C10,119.5

## NCc1cc(C=O)cc(F)n1

bond,length (Å)
N1-C2,1.457
C2-C3,1.506
C3:C4,1.389
C4:C5,1.393
C5-C6,1.486
C6=O7,1.207
C5:C8,1.387
C8:C9,1.385
C9-F10,1.332
C9:N11,1.310
N11:C3,1.341
N1-H12,1.011
N1-H13,1.010
C2-H14,1.093
C2-H15,1.091
C4-H16,1.080
C6-H17,1.103
C8-H18,1.079

angle,value (degrees)
N1-C2-C3,111.9
C2-C3-C4,122.6
C2-C3-N11,115.3
C4-C3-N11,122.1
C3-C4-C5,118.6
C4-C5-C6,119.7
C4-C5-C8,119.9
C6-C5-C8,120.4
C5-C6-O7,123.7
C5-C8-C9,115.9
C8-C9-F10,118.3
C8-C9-N11,126.1
F10-C9-N11,115.6
C9-N11-C3,117.6

## NCc1cc(CN)nc(Cc2ccccc2)c1

bond,length (Å)
N1-C2,1.457
C2-C3,1.507
C3:C4,1.396
C4:C5,1.386
C5-C6,1.509
C6-N7,1.459
C5:N8,1.344
N8:C9,1.332
C9-C10,1.507
C10-C11,1.509
C11:C12,1.396
C12:C13,1.388
C13:C14,1.393
C14:C15,1.389
C15:C16,1.392
C9:C17,1.398
C17:C3,1.384
C16:C11,1.392
N1-H18,1.010
N1-H19,1.012
C2-H20,1.096
C2-H21,1.092
C4-H22,1.083
C6-H23,1.091
C6-H24,1.090
N7-H25,1.013
N7-H26,1.013
C10-H27,1.089
C10-H28,1.091
C12-H29,1.083
C13-H30,1.081
C14-H31,1.081
C15-H32,1.081
C16-H33,1.083
C17-H34,1.081

angle,value (degrees)
N1-C2-C3,111.9
C2-C3-C4,120.2
C2-C3-C17,122.2
C4-C3-C17,117.6
C3-C4-C5,119.6
C4-C5-C6,122.2
C4-C5-N8,122.5
C6-C5-N8,115.3
C5-C6-N7,114.4
C5-N8-C9,118.1
N8-C9-C10,117.1
N8-C9-C17,122.9
C10-C9-C17,120.0
C9-C10-C11,111.3